Calculated geometry (gas phase, Å, at the energy minimum):

**CC(C)[C@@H]1C[C@@H](C(N)=O)C(=O)O1, C8H13NO3**

Rotational constants (GHz): 1.644, 0.619, 0.501

25
C8H13NO3
C 0.2211 -0.7100 2.8527
C 0.9258 -0.7320 1.5029
C 1.3690 -2.1463 1.1447
C 0.0284 -0.1904 0.4110
C 0.6519 -0.0985 -0.9788
C -0.0521 1.0997 -1.5835
C -1.2947 0.7217 -2.4009
N -2.0630 1.7794 -2.7474
O -1.5250 -0.4246 -2.7286
C -0.4579 1.9201 -0.3703
O -0.8505 3.0557 -0.3654
O -0.3436 1.1776 0.7397
H -0.1079 0.2934 3.1127
H -0.6542 -1.3621 2.8322
H 0.8867 -1.0704 3.6362
H 1.8042 -0.0807 1.5472
H 1.9982 -2.5546 1.9340
H 0.5031 -2.8018 1.0357
H 1.9340 -2.1765 0.2141
H -0.9014 -0.7655 0.3749
H 0.4902 -0.9992 -1.5634
H 1.7213 0.0944 -0.8892
H 0.5801 1.7173 -2.2192
H -2.9349 1.5904 -3.2075
H -1.9291 2.6629 -2.2838

**C=C(C)CC(=O)C(=O)CCO, C8H12O3**

Rotational constants (GHz): 1.822, 0.642, 0.560

23
C8H12O3
C -2.3996 0.6395 -0.5656
C -1.4980 1.5391 -0.1681
C -1.1052 2.7280 -0.9907
C -0.7580 1.3728 1.1427
C 0.5870 0.7788 0.8154
O 1.5899 1.4258 0.6157
C 0.6470 -0.7545 0.6786
O -0.2325 -1.4330 1.1665
C 1.8330 -1.3206 -0.0472
C 1.8622 -2.8369 -0.0077
O 0.7575 -3.4104 -0.6787
H -2.9058 0.7427 -1.5155
H -2.6499 -0.2132 0.0499
H -0.0244 2.7571 -1.1387
H -1.3778 3.6520 -0.4779
H -1.5924 2.7127 -1.9628
H -1.3013 0.7022 1.8034
H -0.5961 2.3370 1.6217
H 2.7371 -0.8835 0.3805
H 1.7866 -0.9638 -1.0796
H 1.9070 -3.1785 1.0299
H 2.7529 -3.1970 -0.5174
H -0.0189 -3.1962 -0.1545

**CC/C=C/c1cccc(F)c1, C10H11F**

Rotational constants (GHz): 2.384, 0.498, 0.426

22
C10H11F
C 0.8906 -3.4014 1.4556
C 1.4142 -2.5546 0.2979
C 0.4827 -1.4375 -0.0478
C 0.8135 -0.1430 0.0067
C -0.0565 0.9979 -0.3024
C 0.4000 2.2895 -0.0267
C -0.3918 3.4018 -0.2877
C -1.6589 3.2515 -0.8353
C -2.0925 1.9657 -1.1128
F -3.3130 1.8028 -1.6529
C -1.3290 0.8450 -0.8644
H -0.0884 -3.8179 1.2191
H 0.7888 -2.8005 2.3580
H 1.5641 -4.2298 1.6695
H 2.3942 -2.1442 0.5450
H 1.5492 -3.1950 -0.5774
H -0.5238 -1.7262 -0.3356
H 1.8201 0.1171 0.3191
H 1.3846 2.4191 0.4014
H -0.0204 4.3912 -0.0625
H -2.2982 4.0940 -1.0507
H -1.7296 -0.1255 -1.1162

**C#C/C=C/[C@@H](C=O)C(=O)O, C7H6O3**

Rotational constants (GHz): 1.894, 0.737, 0.603

16
C7H6O3
C -0.6186 -1.8264 3.5241
C -0.2380 -1.1034 2.6355
C 0.2283 -0.2325 1.6098
C -0.1022 -0.3821 0.3213
C 0.4152 0.5294 -0.7547
C 1.3805 -0.2627 -1.6345
O 2.5594 -0.0333 -1.6762
C -0.7363 0.9900 -1.6185
O -1.4519 0.2451 -2.2349
O -0.8604 2.3255 -1.6323
H -0.9600 -2.4682 4.2977
H 0.8774 0.5802 1.9123
H -0.7506 -1.1909 0.0088
H 0.9501 1.3764 -0.3339
H 0.9181 -1.0755 -2.2178
H -1.6109 2.5283 -2.2066

**C=C(C)C(=C)CO/C=C\N, C8H13NO**

Rotational constants (GHz): 3.128, 0.638, 0.567

23
C8H13NO
C -1.3828 0.4211 -2.6643
C -1.3764 -0.4089 -1.6095
C -2.1642 -1.6871 -1.6509
C -0.6155 -0.1018 -0.3857
C -0.6146 -0.9158 0.6782
C 0.1632 1.1915 -0.3671
O 0.8768 1.4110 0.8325
C 2.0683 0.7315 0.9161
C 2.5283 0.3604 2.1113
N 1.7889 0.4954 3.2927
H -1.9526 0.1789 -3.5501
H -0.8325 1.3502 -2.6793
H -1.5142 -2.5526 -1.5201
H -2.6773 -1.7841 -2.6047
H -2.9087 -1.7151 -0.8550
H -1.1728 -1.8398 0.6758
H -0.0540 -0.6743 1.5686
H 0.8559 1.2208 -1.2152
H -0.5194 2.0350 -0.4692
H 2.6049 0.5575 -0.0060
H 3.4854 -0.1306 2.1864
H 2.3546 0.6708 4.1059
H 1.0585 1.1858 3.2094

**CC(C)c1nccnc1C(=O)c1nnc[nH]1, C10H11N5O**

Rotational constants (GHz): 0.822, 0.424, 0.358

27
C10H11N5O
C -1.4870 -1.0395 1.4898
C -1.2439 0.2391 0.6920
C -2.4656 1.1558 0.7317
C -0.8963 -0.0917 -0.7368
N -1.8304 -0.7249 -1.4539
C -1.5441 -0.9994 -2.7233
C -0.3351 -0.6358 -3.3041
N 0.6045 0.0021 -2.6116
C 0.3184 0.2593 -1.3351
C 1.4064 0.9854 -0.5966
O 1.7133 2.1328 -0.8449
C 2.1409 0.2408 0.4376
N 1.9377 -0.9965 0.8252
N 2.8511 -1.2683 1.8135
C 3.5715 -0.1833 1.9797
N 3.1630 0.7958 1.1400
H -2.3176 -1.5930 1.0534
H -1.7399 -0.7927 2.5207
H -0.6017 -1.6727 1.4884
H -0.4001 0.7714 1.1364
H -3.3207 0.6524 0.2832
H -2.7111 1.4055 1.7632
H -2.2875 2.0823 0.1861
H -2.2995 -1.5210 -3.2958
H -0.1198 -0.8588 -4.3399
H 4.3774 -0.0746 2.6827
H 3.5161 1.7295 1.0187